## Proton affinities (computed, isolated molecules, 298.15 K, ±0.5 kcal/mol)

### C1CC2SSCC12

{"ion_formed": "C1CC2[SH+]SCC12", "atom": "S", "proton_affinity_kcal_per_mol": 198.6}
{"ion_formed": "C1CC2S[SH+]CC12", "atom": "S", "proton_affinity_kcal_per_mol": 197.7}

### C=CC=NC1CC1

{"ion_formed": "C=CC=[NH+]C1CC1", "atom": "N", "proton_affinity_kcal_per_mol": 223.9}

### O=C(Cc1ccc(Cl)c(C(F)F)c1Br)c1nnsn1

{"ion_formed": "O=C(Cc1ccc(Cl)c(C(F)F)c1Br)c1nsn[nH+]1", "atom": "N", "proton_affinity_kcal_per_mol": 201.9}
{"ion_formed": "[OH+]=C(Cc1ccc(Cl)c(C(F)F)c1Br)c1nnsn1", "atom": "O", "proton_affinity_kcal_per_mol": 196.1}
{"ion_formed": "O=C(Cc1ccc(Cl)c(C(F)F)c1Br)c1nns[nH+]1", "atom": "N", "proton_affinity_kcal_per_mol": 190.8}
{"ion_formed": "O=C(Cc1ccc(Cl)c(C(F)F)c1Br)c1n[nH+]sn1", "atom": "N", "proton_affinity_kcal_per_mol": 189.5}

### CCC#CCS

{"ion_formed": "CCC#CC[SH2+]", "atom": "S", "proton_affinity_kcal_per_mol": 190.0}

### N#CC1CCC(CN)C1

{"ion_formed": "N#CC1CCC(C[NH3+])C1", "atom": "N", "proton_affinity_kcal_per_mol": 224.4}
{"ion_formed": "[NH+]#CC1CCC(CN)C1", "atom": "N", "proton_affinity_kcal_per_mol": 198.4}

### O=C1C(OC(F)(F)F)CCC1B(O)O

{"ion_formed": "OB(O)C1CCC(OC(F)(F)F)C1=[OH+]", "atom": "O", "proton_affinity_kcal_per_mol": 196.5}